Computed positions (bohr) and forces (hartree/bohr, ±0.00018), one bond to hydrogen stretched or pressed. Atoms in the order of the SMILES, hydrogens last

molecule	bond	relaxed length (bohr)	length (bohr)	force on H, away from its neighbour (hartree/bohr)	energy above the relaxed shape (hartree)
C=CC[C@@H]1CC[C@H](Cl)C1	C9–H21	2.056	1.809	0.1248	0.0135

**C=CC[C@@H]1CC[C@H](Cl)C1**

22
positions, forces
C 1.936 3.083 4.970 -0.0007 -0.0002 0.0005
C 2.146 3.272 2.469 -0.0002 -0.0004 -0.0004
C 0.069 2.713 0.636 -0.0002 0.0001 0.0004
C 0.688 0.485 -1.101 0.0006 0.0002 -0.0018
C -1.357 0.090 -3.146 -0.0001 -0.0002 -0.0002
C -1.719 -2.769 -3.316 -0.0004 -0.0005 -0.0004
C -1.350 -3.644 -0.605 0.0005 0.0002 -0.0024
Cl -4.151 -2.938 1.211 0.0003 0.0001 0.0005
C 0.867 -2.062 0.325 0.0007 -0.0142 -0.1184
H 3.510 3.481 6.207 0.0002 0.0001 0.0001
H 0.169 2.529 5.843 0.0004 0.0001 -0.0003
H 3.948 3.824 1.661 0.0004 0.0002 -0.0001
H -0.281 4.379 -0.540 0.0001 -0.0005 0.0002
H -1.678 2.305 1.658 0.0000 0.0002 -0.0001
H 2.502 0.871 -2.010 -0.0003 0.0001 0.0000
H -0.833 0.930 -4.950 -0.0001 0.0000 0.0000
H -3.118 0.969 -2.537 -0.0001 0.0000 0.0000
H -0.214 -3.617 -4.453 -0.0002 0.0001 0.0003
H -3.528 -3.342 -4.107 0.0003 0.0001 0.0000
H -1.078 -5.667 -0.400 -0.0001 0.0001 0.0000
H 0.866 -1.863 2.123 -0.0007 0.0145 0.1240
H 2.603 -3.055 -0.183 -0.0003 -0.0001 -0.0020